Conformers of CS[C@H]1SCCC[C@H]1N(C)C (computed, gas phase, atoms numbered as in the SMILES, hydrogens last, ±0.1 kcal/mol):

conformer: shape | ΔE (kcal/mol)
- 1: C1-S2-C3-S4 58°; C7-C8-N9-C10 -63°; S2 on C3 axial; N9 on C8 equatorial | 0.00
- 2: C1-S2-C3-S4 64°; C7-C8-N9-C10 -175°; S2 on C3 axial; N9 on C8 equatorial | 0.20
- 3: C1-S2-C3-S4 151°; C7-C8-N9-C10 -42°; S2 on C3 axial; N9 on C8 equatorial | 2.45
- 4: C1-S2-C3-S4 74°; C7-C8-N9-C10 51°; S2 on C3 equatorial; N9 on C8 axial | 3.72
- 5: C1-S2-C3-S4 79°; C7-C8-N9-C10 -68°; S2 on C3 equatorial; N9 on C8 axial | 3.98